**Conformers of FC(F)(F)c1cc2ccc(C3CC3)cc2o1, computed (isolated molecules, atoms numbered as in the SMILES, hydrogens last, ±0.4 kJ/mol)**

conformer: shape | energy above the lowest (kJ/mol)
1: F1-C2-C5-C6 120°; C9-C10-C11-C12 35° | 0.0
2: F1-C2-C5-C6 119°; C9-C10-C11-C12 138° | 3.5
3: F1-C2-C5-C6 -120°; C9-C10-C11-C12 -56° | 3.9